Calculated positions (Å), relaxed molecules. Atoms in the order of the SMILES, hydrogens last

**O=C[C@@H](O)[C@@H](O)CCF**

Bonds of each atom but hydrogen, with their lengths:
O1: C2 1.211
C2: O1 1.211, C3 1.510, H10 1.096
C3: C2 1.510, O4 1.400, C5 1.530, H11 1.097
O4: C3 1.400, H12 0.967
C5: C3 1.530, O6 1.417, C7 1.519, H13 1.097
O6: C5 1.417, H14 0.961
C7: C5 1.519, C8 1.506, H15 1.091, H16 1.092
C8: C7 1.506, F9 1.403, H17 1.090, H18 1.088
F9: C8 1.403

Angles: O1–C2–C3 121°, C2–C3–O4 110°, C2–C3–C5 110°, O4–C3–C5 110°, C3–C5–O6 106°, C3–C5–C7 111°, O6–C5–C7 113°, C5–C7–C8 113°, C7–C8–F9 110°

C3 [C@@H]: H11, O4, C5 clockwise seen from C2
C5 [C@@H]: H13, O6, C7 clockwise seen from C3

O1: at (0.166, 3.253, -1.249)
C2: at (0.182, 2.558, -0.258)
C3: at (-0.618, 1.278, -0.205)
O4: at (-1.304, 1.087, -1.410)
C5: at (0.301, 0.089, 0.080)
O6: at (0.953, 0.394, 1.301)
C7: at (-0.498, -1.201, 0.145)
C8: at (0.369, -2.431, 0.193)
F9: at (1.187, -2.399, 1.333)
H10: at (0.772, 2.819, 0.628)
H11: at (-1.318, 1.360, 0.635)
H12: at (-1.087, 1.854, -1.958)
H13: at (1.028, 0.021, -0.739)
H14: at (1.331, -0.419, 1.646)
H15: at (-1.124, -1.265, -0.746)
H16: at (-1.153, -1.171, 1.018)
H17: at (1.037, -2.485, -0.666)
H18: at (-0.222, -3.342, 0.253)

**N#Cc1ccc(COC(=O)CCCl)cc1**

Bonds of each atom but hydrogen, with their lengths:
N1: C2 1.158
C2: N1 1.158, C3 1.436
C3: C2 1.436, C4 1.395, C15 1.397
C4: C3 1.395, C5 1.388, H16 1.079
C5: C4 1.388, C6 1.392, H17 1.080
C6: C5 1.392, C7 1.502, C14 1.394
C7: C6 1.502, O8 1.443, H18 1.088, H19 1.086
O8: C7 1.443, C9 1.342
C9: O8 1.342, O10 1.205, C11 1.507
O10: C9 1.205
C11: C9 1.507, C12 1.513, H20 1.086, H21 1.092
C12: C11 1.513, Cl13 1.787, H22 1.085, H23 1.085
Cl13: C12 1.787
C14: C6 1.394, C15 1.386, H24 1.082
C15: C3 1.397, C14 1.386, H25 1.080

Angles: N1–C2–C3 180°, C2–C3–C4 120°, C2–C3–C15 120°, C4–C3–C15 120°, C3–C4–C5 120°, C4–C5–C6 120°, C5–C6–C7 121°, C5–C6–C14 120°, C7–C6–C14 120°, C6–C7–O8 111°, C7–O8–C9 115°, O8–C9–O10 124°, O8–C9–C11 112°, O10–C9–C11 124°, C9–C11–C12 110°, C11–C12–Cl13 110°, C6–C14–C15 121°, C3–C15–C14 119°

N1: at (3.027, -4.041, -2.342)
C2: at (2.186, -3.402, -1.868)
C3: at (1.141, -2.612, -1.281)
C4: at (0.472, -1.661, -2.051)
C5: at (-0.539, -0.902, -1.478)
C6: at (-0.890, -1.089, -0.144)
C7: at (-1.964, -0.254, 0.493)
O8: at (-1.383, 0.799, 1.291)
C9: at (-0.980, 1.879, 0.604)
O10: at (-1.146, 2.027, -0.580)
C11: at (-0.299, 2.888, 1.493)
C12: at (1.015, 3.323, 0.882)
Cl13: at (2.153, 1.947, 0.818)
C14: at (-0.216, -2.042, 0.618)
C15: at (0.798, -2.804, 0.060)
H16: at (0.748, -1.520, -3.085)
H17: at (-1.047, -0.148, -2.061)
H18: at (-2.619, 0.184, -0.257)
H19: at (-2.545, -0.837, 1.201)
H20: at (-0.153, 2.477, 2.488)
H21: at (-0.957, 3.757, 1.565)
H22: at (0.875, 3.663, -0.139)
H23: at (1.488, 4.099, 1.474)
H24: at (-0.486, -2.186, 1.656)
H25: at (1.322, -3.544, 0.646)